Electron affinities of radicals (calculated, gas phase, 298.15 K, machine-learned potential, ±1.9 kJ/mol):

radical: anion, electron affinity (kJ/mol)
- [NH]CCNCC1CC1: [NH-]CCNCC1CC1, 94.4
- NCC[N]CC1CC1: NCC[N-]CC1CC1, 107.4